A relaxed molecule, computed positions (pm). Atoms in the order of the SMILES, hydrogens last

atom x y z
O1 188.1 -189.3 -24.8
C2 169.1 -72.9 -50.6
C3 73.3 16.3 26.0
C4 12.1 -53.8 146.9
C5 112.8 -83.7 254.7
F6 48.7 -136.0 362.5
F7 171.8 32.3 296.2
C8 -31.5 62.1 -71.7
C9 -119.0 -15.7 -142.8
C10 -204.4 60.4 -227.0
C11 -179.7 194.5 -218.8
S12 -52.9 228.3 -109.2
H13 219.5 -24.4 -135.8
H14 130.3 103.6 58.9
H15 -65.2 9.4 190.5
H16 -33.3 -147.9 116.3
H17 191.5 -152.5 225.3
H18 -122.1 -123.5 -134.8
H19 -280.3 17.9 -290.7
H20 -228.8 274.6 -271.4

Bonds of each atom but hydrogen, with their lengths:
O1: C2 120.7
C2: O1 120.7, C3 151.7, H13 110.2
C3: C2 151.7, C4 152.6, C8 150.4, H14 109.3
C4: C3 152.6, C5 150.5, H15 109.0, H16 108.9
C5: C4 150.5, F6 135.9, F7 136.6, H17 108.6
F6: C5 135.9
F7: C5 136.6
C8: C3 150.4, C9 137.0, S12 171.7
C9: C8 137.0, C10 142.0, H18 108.1
C10: C9 142.0, C11 136.6, H19 107.8
C11: C10 136.6, S12 171.0, H20 107.7
S12: C8 171.7, C11 171.0

Double bond: O1=C2
Aromatic bonds: C8:C9, C8:S12, C9:C10, C10:C11, C11:S12

SMILES: O=C[C@H](CC(F)F)c1cccs1